Geometry, computed (isolated molecules, Å, at the energy minimum):

19
C6H10N2O
H 2.1719 1.0972 -0.3475
H 1.0431 -1.1416 -0.9878
H -2.3483 -3.3419 1.7316
H 0.7368 1.0864 -3.0882
C -1.3213 -1.6261 2.0715
C 0.4826 -0.2477 -0.6994
H -2.5653 -2.6694 3.3131
H -0.4233 -0.2633 -1.3100
N -2.1423 -2.6299 2.4080
H -1.1303 -0.8855 2.8468
C 1.2720 1.0036 -0.9377
N -0.7947 -1.5453 0.9009
H 2.2232 2.0436 -2.6597
C 0.5399 2.2799 -1.2217
C 1.3058 1.5890 -2.3195
H 0.9413 3.1972 -0.8209
H -0.5390 2.2338 -1.2587
O 0.4761 0.2619 1.6408
C 0.0717 -0.4417 0.7383
SMILES: N/C=N/C(=O)CC1CC1

19
C6H10N2O
H 1.5875 -1.2640 0.0365
N -1.7249 0.6391 -2.9299
H 0.0650 -2.0573 0.4964
H 2.0727 1.1141 0.7715
C -0.1291 -0.5036 -0.9408
N -1.5100 -0.4077 -0.8113
C -2.1835 0.1377 -1.7806
H -3.2600 0.2012 -1.6552
C 0.4070 -0.1732 1.4572
H -2.3612 1.0396 -3.5911
O 0.5290 -0.1329 -1.9098
H -0.7273 0.5978 -3.0904
H 2.3301 -0.8209 2.3452
C 1.3355 1.0026 1.5536
H 0.9485 1.9279 1.9511
C 0.5370 -1.0995 0.2721
H -0.6056 -0.0193 1.8009
C 1.4878 -0.1620 2.4970
H 1.2014 -0.0195 3.5275
SMILES: N/C=N\C(=O)CC1CC1

42
C15H18N6O2S
C -3.2490 -0.8784 1.2551
C 1.1799 0.4958 -1.3021
C 0.8857 2.4879 -2.5288
C 1.3606 -1.5965 -2.7016
C 0.1691 -1.1419 0.1390
N 0.9352 0.5267 -3.6945
N 0.7907 1.8497 -3.6801
H 0.4930 -1.8436 -4.6025
H 1.2317 -3.3630 -3.8322
H -6.3348 -1.9516 2.0020
H 1.8689 -2.0723 -1.8728
N 1.3322 -0.2898 -0.1348
C 1.0037 -2.3093 -3.7723
H 2.4526 -1.5061 1.8681
H 3.3201 2.4352 2.1699
H -0.8472 0.1195 1.6027
H 0.4455 -1.9047 0.8644
C 1.8611 0.3997 1.0308
H 3.7282 0.2229 0.3174
O -2.0767 -1.3282 0.7875
C -4.5881 0.7577 2.0356
C 1.0867 1.8686 -1.2959
H 1.1453 -0.7197 2.7847
S 3.2684 0.2802 3.2834
N -3.3817 0.3959 1.5738
H -4.1543 -2.8384 1.1166
O 0.7655 3.8276 -2.5631
C -4.2904 -1.8029 1.3852
H -1.3353 0.4084 -0.0676
C 1.1309 -0.1491 -2.5678
C -5.4775 -1.3055 1.8701
C 3.7304 1.4592 1.9232
H -0.1085 -1.6557 -0.7784
H 1.2215 1.2286 1.3673
H 4.8106 1.5259 1.8460
N -5.6483 -0.0133 2.2050
N 3.1552 0.9689 0.6993
H 0.6312 4.0583 -3.4906
H -4.6967 1.8016 2.2973
H 1.1581 2.4661 -0.4016
C -1.0331 -0.3620 0.6427
C 2.0598 -0.5523 2.2196
SMILES: C=Cc1nnc(O)cc1N(CCOc1ccncn1)[C@H]1CSCN1

29
C8H17NO2Si
O -1.2255 0.5380 1.3874
H 1.3360 3.9603 3.2346
C -1.9588 0.1246 -1.7544
H 1.3080 -0.2728 -1.7449
H -0.8712 1.4534 1.3372
C -0.2062 -0.3059 1.1282
C -1.6875 -2.9140 -2.0554
H 0.0872 -2.3616 0.6296
C -0.6438 -1.5674 0.4650
H -1.0642 -3.7891 -1.8644
H 2.8569 3.0671 3.0538
H 1.4208 -2.0102 -2.0429
H 2.4218 1.0000 2.5688
C 1.1969 2.3969 1.8113
H -2.6577 -3.0861 -1.5874
H -1.4863 1.0416 -1.4014
H -2.1326 0.2211 -2.8275
H -1.8452 -2.8479 -3.1329
C 1.9903 3.4579 2.5258
O 0.2253 2.6960 1.1171
C 0.7925 -1.1288 -2.1826
H 1.8310 -0.7933 1.1537
H -2.9260 0.0414 -1.2582
H 0.7014 -0.9513 -3.2553
H -1.5862 -1.8824 0.9185
C 1.0871 -0.0495 1.3915
H 2.3129 4.1939 1.7934
Si -0.8876 -1.3573 -1.3988
N 1.6108 1.1255 1.9902
SMILES: CC(=O)N/C=C(\O)C[Si](C)(C)C

17
C5H10BrN
H -0.3597 2.4980 0.1157
H 0.3881 -2.3567 0.2514
C 0.6577 -0.6107 -1.0054
H -0.7169 -1.1117 2.1271
H 1.1110 1.6482 0.5611
H 1.7109 -0.5624 -0.7066
C 0.0865 1.5083 0.2031
H -0.8979 0.7682 -1.5608
C -0.0632 -1.3818 0.0873
C -0.1247 -0.5819 1.3835
N -0.6358 0.7680 1.2345
H -1.6181 0.7201 0.9895
H 0.9006 -0.5127 1.7631
C 0.1137 0.8061 -1.1518
H 0.6133 -1.1547 -1.9477
H 0.7291 1.3681 -1.8560
Br -1.8946 -1.8123 -0.4879
SMILES: Br[C@H]1CCCNC1

20
C9H8ClNO
C -0.1249 1.6893 1.6528
H -0.9060 2.2922 2.1068
C 0.8846 -2.1496 -0.5204
O 1.9473 3.1496 1.8224
Cl -0.2936 -4.4012 -1.4310
C -1.4302 -0.6353 -0.7822
C -0.2715 -0.0364 -0.2958
H 1.7786 -2.7478 -0.4270
H -2.3324 -0.0471 -0.8910
H -2.3467 -2.4460 -1.5088
H 1.4334 2.4495 -0.8959
C 0.8849 -0.8061 -0.1721
N 0.9565 2.1438 -0.0637
C 1.1278 2.4820 1.2538
C -1.4483 -1.9807 -1.1317
H -1.1558 1.9093 -0.2995
H 1.7949 -0.3498 0.1934
C -0.2912 1.4024 0.1304
C -0.2867 -2.7267 -0.9958
H 0.0792 0.8085 2.2552
SMILES: O=C1C[C@H](c2ccc(Cl)cc2)N1